Calculated isomers (gas phase, 298.15 K):

C8H14O3 (±0.2 kcal/mol)

isomer: relative enthalpy (kcal/mol)
- COC(=O)[C@H]1C[C@@H](C)CCO1: 0.0
- COC(=O)[C@H]1C[C@H](C)CCO1: 2.1

C9H16O3 (±0.2 kcal/mol)

- CC(C)(C)C[C@H](C(=O)O)[C@H]1CO1: 0.0
- CC(C)(C)C[C@H](C(=O)O)[C@@H]1CO1: 0.6

C10H17BN4O3S (±0.3 kcal/mol)

- C[C@]1(B(O)O)CNC[C@H]1CSCC(=O)c1nc[nH]n1: 0.0
- C[C@]1(B(O)O)CNC[C@@H]1CSCC(=O)c1nc[nH]n1: 3.1

C11H11BrO2 (±0.6 kcal/mol)

- Cc1ccc(C(=O)/C=C\[C@H](O)Br)cc1: 0.0
- Br[C@H](CCc1ccco1)c1ccco1: 16.4